**Conformers, calculated (gas phase, atoms numbered as in the SMILES, hydrogens last, ±0.4 kJ/mol)**

C=CO[C@H](/C=C\c1ccc(F)cc1)C(=O)O:

{"conformer": "1", "shape": "C1-C2-O3-C4 1°; C2-O3-C4-C5 -79°; O3-C4-C5-C6 133°; C5-C6-C7-C8 -139°; O3-C4-C14-O15 -147°", "relative_energy_kj_per_mol": 0.00}
{"conformer": "2", "shape": "C1-C2-O3-C4 1°; C2-O3-C4-C5 -172°; O3-C4-C5-C6 127°; C5-C6-C7-C8 -139°; O3-C4-C14-O15 31°", "relative_energy_kj_per_mol": 1.42}
{"conformer": "3", "shape": "C1-C2-O3-C4 177°; C2-O3-C4-C5 -72°; O3-C4-C5-C6 131°; C5-C6-C7-C8 44°; O3-C4-C14-O15 -178°", "relative_energy_kj_per_mol": 2.10}
{"conformer": "4", "shape": "C1-C2-O3-C4 -169°; C2-O3-C4-C5 -145°; O3-C4-C5-C6 132°; C5-C6-C7-C8 -138°; O3-C4-C14-O15 -168°", "relative_energy_kj_per_mol": 7.28}

C=CO[C@H](/C=C/c1ccc(F)cc1)C(C)=O:

{"conformer": "1", "shape": "C1-C2-O3-C4 -3°; C2-O3-C4-C5 -169°; O3-C4-C5-C6 -5°; C5-C6-C7-C8 -168°; O3-C4-C14-C15 31°", "relative_energy_kj_per_mol": 0.00}
{"conformer": "2", "shape": "C1-C2-O3-C4 -2°; C2-O3-C4-C5 -170°; O3-C4-C5-C6 152°; C5-C6-C7-C8 -166°; O3-C4-C14-C15 34°", "relative_energy_kj_per_mol": 4.22}
{"conformer": "3", "shape": "C1-C2-O3-C4 7°; C2-O3-C4-C5 -82°; O3-C4-C5-C6 -5°; C5-C6-C7-C8 -163°; O3-C4-C14-C15 21°", "relative_energy_kj_per_mol": 4.48}
{"conformer": "4", "shape": "C1-C2-O3-C4 -160°; C2-O3-C4-C5 -164°; O3-C4-C5-C6 -1°; C5-C6-C7-C8 -164°; O3-C4-C14-C15 25°", "relative_energy_kj_per_mol": 8.22}
{"conformer": "5", "shape": "C1-C2-O3-C4 1°; C2-O3-C4-C5 -73°; O3-C4-C5-C6 163°; C5-C6-C7-C8 14°; O3-C4-C14-C15 34°", "relative_energy_kj_per_mol": 8.38}

C=CO[C@H](/C=C/c1ccc(F)cc1)C(F)(F)F:

{"conformer": "1", "shape": "C1-C2-O3-C4 9°; C2-O3-C4-C5 -84°; O3-C4-C5-C6 -5°; C5-C6-C7-C8 -166°; O3-C4-C14-F15 -179°", "relative_energy_kj_per_mol": 0.00}
{"conformer": "2", "shape": "C1-C2-O3-C4 177°; C2-O3-C4-C5 -71°; O3-C4-C5-C6 126°; C5-C6-C7-C8 -5°; O3-C4-C14-F15 -57°", "relative_energy_kj_per_mol": 5.02}
{"conformer": "3", "shape": "C1-C2-O3-C4 -169°; C2-O3-C4-C5 -148°; O3-C4-C5-C6 5°; C5-C6-C7-C8 -166°; O3-C4-C14-F15 61°", "relative_energy_kj_per_mol": 5.61}
{"conformer": "4", "shape": "C1-C2-O3-C4 -170°; C2-O3-C4-C5 -151°; O3-C4-C5-C6 129°; C5-C6-C7-C8 -178°; O3-C4-C14-F15 -176°", "relative_energy_kj_per_mol": 6.65}

C=CO[C@H](/C=C\c1ccc(F)cc1)C1CCC1:

{"conformer": "1", "shape": "C1-C2-O3-C4 0°; C2-O3-C4-C5 -78°; O3-C4-C5-C6 131°; C5-C6-C7-C8 42°; O3-C4-C14-C15 52°", "relative_energy_kj_per_mol": 0.00}
{"conformer": "2", "shape": "C1-C2-O3-C4 174°; C2-O3-C4-C5 -72°; O3-C4-C5-C6 129°; C5-C6-C7-C8 42°; O3-C4-C14-C15 53°", "relative_energy_kj_per_mol": 6.47}
{"conformer": "3", "shape": "C1-C2-O3-C4 3°; C2-O3-C4-C5 -74°; O3-C4-C5-C6 171°; C5-C6-C7-C8 133°; O3-C4-C14-C15 55°", "relative_energy_kj_per_mol": 6.91}
{"conformer": "4", "shape": "C1-C2-O3-C4 -174°; C2-O3-C4-C5 -68°; O3-C4-C5-C6 140°; C5-C6-C7-C8 -54°; O3-C4-C14-C15 -67°", "relative_energy_kj_per_mol": 10.45}
{"conformer": "5", "shape": "C1-C2-O3-C4 2°; C2-O3-C4-C5 -74°; O3-C4-C5-C6 -15°; C5-C6-C7-C8 -46°; O3-C4-C14-C15 -66°", "relative_energy_kj_per_mol": 11.53}

C=CO[C@H](/C=C/c1ccc(F)cc1)CF:

{"conformer": "1", "shape": "C1-C2-O3-C4 8°; C2-O3-C4-C5 -83°; O3-C4-C5-C6 -2°; C5-C6-C7-C8 15°; O3-C4-C14-F15 -178°", "relative_energy_kj_per_mol": 0.00}
{"conformer": "2", "shape": "C1-C2-O3-C4 2°; C2-O3-C4-C5 -76°; O3-C4-C5-C6 139°; C5-C6-C7-C8 -10°; O3-C4-C14-F15 -66°", "relative_energy_kj_per_mol": 0.10}
{"conformer": "3", "shape": "C1-C2-O3-C4 -1°; C2-O3-C4-C5 -157°; O3-C4-C5-C6 131°; C5-C6-C7-C8 13°; O3-C4-C14-F15 -171°", "relative_energy_kj_per_mol": 4.26}
{"conformer": "4", "shape": "C1-C2-O3-C4 7°; C2-O3-C4-C5 -80°; O3-C4-C5-C6 -6°; C5-C6-C7-C8 -164°; O3-C4-C14-F15 68°", "relative_energy_kj_per_mol": 4.37}
{"conformer": "5", "shape": "C1-C2-O3-C4 7°; C2-O3-C4-C5 -80°; O3-C4-C5-C6 -9°; C5-C6-C7-C8 -13°; O3-C4-C14-F15 67°", "relative_energy_kj_per_mol": 4.61}

C=CO[C@H](/C=C\c1ccc(F)cc1)NC(C)=O:

{"conformer": "1", "shape": "C1-C2-O3-C4 0°; C2-O3-C4-C5 -165°; O3-C4-C5-C6 130°; C5-C6-C7-C8 -146°; O3-C4-N14-C15 -121°", "relative_energy_kj_per_mol": 0.00}
{"conformer": "2", "shape": "C1-C2-O3-C4 1°; C2-O3-C4-C5 -164°; O3-C4-C5-C6 -163°; C5-C6-C7-C8 -39°; O3-C4-N14-C15 -118°", "relative_energy_kj_per_mol": 1.42}
{"conformer": "3", "shape": "C1-C2-O3-C4 -168°; C2-O3-C4-C5 -169°; O3-C4-C5-C6 141°; C5-C6-C7-C8 -150°; O3-C4-N14-C15 -100°", "relative_energy_kj_per_mol": 3.07}
{"conformer": "4", "shape": "C1-C2-O3-C4 3°; C2-O3-C4-C5 -81°; O3-C4-C5-C6 135°; C5-C6-C7-C8 42°; O3-C4-N14-C15 -72°", "relative_energy_kj_per_mol": 6.94}